## Computed bond lengths and angles (isolated molecules, atoms numbered as in the SMILES, hydrogens last)

### C=C(C)CC(OC)(OC)SC

| bond | length (Å) |
| --- | --- |
| C1=C2 | 1.336 |
| C2-C3 | 1.500 |
| C2-C4 | 1.504 |
| C4-C5 | 1.531 |
| C5-O6 | 1.404 |
| O6-C7 | 1.420 |
| C5-O8 | 1.400 |
| O8-C9 | 1.422 |
| C5-S10 | 1.830 |
| S10-C11 | 1.800 |
| C1-H12 | 1.081 |
| C1-H13 | 1.082 |
| C3-H14 | 1.088 |
| C3-H15 | 1.088 |
| C3-H16 | 1.092 |
| C4-H17 | 1.089 |
| C4-H18 | 1.093 |
| C7-H19 | 1.086 |
| C7-H20 | 1.090 |
| C7-H21 | 1.091 |
| C9-H22 | 1.089 |
| C9-H23 | 1.086 |
| C9-H24 | 1.089 |
| C11-H25 | 1.087 |
| C11-H26 | 1.088 |
| C11-H27 | 1.087 |

| angle | value (degrees) |
| --- | --- |
| C1-C2-C3 | 121.5 |
| C1-C2-C4 | 119.9 |
| C3-C2-C4 | 118.5 |
| C2-C4-C5 | 116.3 |
| C4-C5-O6 | 114.5 |
| C4-C5-O8 | 104.1 |
| C4-C5-S10 | 113.0 |
| O6-C5-O8 | 111.8 |
| O6-C5-S10 | 100.8 |
| O8-C5-S10 | 113.1 |
| C5-O6-C7 | 115.3 |
| C5-O8-C9 | 115.7 |
| C5-S10-C11 | 99.0 |

### C=C(C)CC(OC)(OC)c1ccc(N)cc1

| bond | length (Å) |
| --- | --- |
| C1=C2 | 1.335 |
| C2-C3 | 1.500 |
| C2-C4 | 1.504 |
| C4-C5 | 1.538 |
| C5-O6 | 1.410 |
| O6-C7 | 1.417 |
| C5-O8 | 1.414 |
| O8-C9 | 1.420 |
| C5-C10 | 1.514 |
| C10:C11 | 1.390 |
| C11:C12 | 1.390 |
| C12:C13 | 1.394 |
| C13-N14 | 1.398 |
| C13:C15 | 1.397 |
| C15:C16 | 1.386 |
| C16:C10 | 1.394 |
| C1-H17 | 1.082 |
| C1-H18 | 1.082 |
| C3-H19 | 1.090 |
| C3-H20 | 1.088 |
| C3-H21 | 1.092 |
| C4-H22 | 1.092 |
| C4-H23 | 1.089 |
| C7-H24 | 1.090 |
| C7-H25 | 1.086 |
| C7-H26 | 1.091 |
| C9-H27 | 1.091 |
| C9-H28 | 1.090 |
| C9-H29 | 1.086 |
| C11-H30 | 1.080 |
| C12-H31 | 1.083 |
| N14-H32 | 1.007 |
| N14-H33 | 1.006 |
| C15-H34 | 1.083 |
| C16-H35 | 1.082 |

| angle | value (degrees) |
| --- | --- |
| C1-C2-C3 | 121.4 |
| C1-C2-C4 | 120.5 |
| C3-C2-C4 | 118.1 |
| C2-C4-C5 | 115.1 |
| C4-C5-O6 | 113.4 |
| C4-C5-O8 | 103.8 |
| C4-C5-C10 | 110.9 |
| O6-C5-O8 | 110.7 |
| O6-C5-C10 | 106.7 |
| O8-C5-C10 | 111.6 |
| C5-O6-C7 | 115.4 |
| C5-O8-C9 | 114.4 |
| C5-C10-C11 | 122.6 |
| C5-C10-C16 | 118.9 |

### C=C(C)CC(OC)(OC)c1ccc([N+](=O)[O-])cc1

| bond | length (Å) |
| --- | --- |
| C1=C2 | 1.335 |
| C2-C3 | 1.500 |
| C2-C4 | 1.505 |
| C4-C5 | 1.538 |
| C5-O6 | 1.407 |
| O6-C7 | 1.419 |
| C5-O8 | 1.410 |
| O8-C9 | 1.421 |
| C5-C10 | 1.519 |
| C10:C11 | 1.392 |
| C11:C12 | 1.390 |
| C12:C13 | 1.384 |
| C13-N14 | 1.468 |
| N14=O15 | 1.223 |
| N14-O16 | 1.222 |
| C13:C17 | 1.387 |
| C17:C18 | 1.386 |
| C18:C10 | 1.395 |
| C1-H19 | 1.082 |
| C1-H20 | 1.081 |
| C3-H21 | 1.092 |
| C3-H22 | 1.088 |
| C3-H23 | 1.090 |
| C4-H24 | 1.089 |
| C4-H25 | 1.092 |
| C7-H26 | 1.090 |
| C7-H27 | 1.089 |
| C7-H28 | 1.086 |
| C9-H29 | 1.091 |
| C9-H30 | 1.090 |
| C9-H31 | 1.085 |
| C11-H32 | 1.079 |
| C12-H33 | 1.078 |
| C17-H34 | 1.078 |
| C18-H35 | 1.081 |

| angle | value (degrees) |
| --- | --- |
| C1-C2-C3 | 121.6 |
| C1-C2-C4 | 120.3 |
| C3-C2-C4 | 118.1 |
| C2-C4-C5 | 115.2 |
| C4-C5-O6 | 113.7 |
| C4-C5-O8 | 104.1 |
| C4-C5-C10 | 110.3 |
| O6-C5-O8 | 111.1 |
| O6-C5-C10 | 106.5 |
| O8-C5-C10 | 111.3 |
| C5-O6-C7 | 115.2 |
| C5-O8-C9 | 114.6 |
| C5-C10-C11 | 121.9 |
| C5-C10-C18 | 118.4 |

### C=C(C)CC(OC)(OC)c1ccccc1

| bond | length (Å) |
| --- | --- |
| C1=C2 | 1.335 |
| C2-C3 | 1.500 |
| C2-C4 | 1.505 |
| C4-C5 | 1.538 |
| C5-O6 | 1.412 |
| O6-C7 | 1.420 |
| C5-O8 | 1.410 |
| O8-C9 | 1.418 |
| C5-C10 | 1.518 |
| C10:C11 | 1.391 |
| C11:C12 | 1.393 |
| C12:C13 | 1.389 |
| C13:C14 | 1.392 |
| C14:C15 | 1.389 |
| C15:C10 | 1.395 |
| C1-H16 | 1.082 |
| C1-H17 | 1.082 |
| C3-H18 | 1.090 |
| C3-H19 | 1.092 |
| C3-H20 | 1.088 |
| C4-H21 | 1.092 |
| C4-H22 | 1.089 |
| C7-H23 | 1.090 |
| C7-H24 | 1.091 |
| C7-H25 | 1.086 |
| C9-H26 | 1.090 |
| C9-H27 | 1.087 |
| C9-H28 | 1.091 |
| C11-H29 | 1.079 |
| C12-H30 | 1.081 |
| C13-H31 | 1.081 |
| C14-H32 | 1.081 |
| C15-H33 | 1.082 |

| angle | value (degrees) |
| --- | --- |
| C1-C2-C3 | 121.5 |
| C1-C2-C4 | 120.4 |
| C3-C2-C4 | 118.1 |
| C2-C4-C5 | 115.1 |
| C4-C5-O6 | 103.9 |
| C4-C5-O8 | 113.4 |
| C4-C5-C10 | 110.6 |
| O6-C5-O8 | 110.8 |
| O6-C5-C10 | 111.5 |
| O8-C5-C10 | 106.7 |
| C5-O6-C7 | 114.4 |
| C5-O8-C9 | 115.3 |
| C5-C10-C11 | 122.1 |
| C5-C10-C15 | 118.5 |

### C=CC(C)(OC)OC

| bond | length (Å) |
| --- | --- |
| C1=C2 | 1.329 |
| C2-C3 | 1.507 |
| C3-C4 | 1.519 |
| C3-O5 | 1.406 |
| O5-C6 | 1.416 |
| C3-O7 | 1.416 |
| O7-C8 | 1.418 |
| C1-H9 | 1.080 |
| C1-H10 | 1.080 |
| C2-H11 | 1.084 |
| C4-H12 | 1.088 |
| C4-H13 | 1.088 |
| C4-H14 | 1.088 |
| C6-H15 | 1.091 |
| C6-H16 | 1.091 |
| C6-H17 | 1.086 |
| C8-H18 | 1.086 |
| C8-H19 | 1.090 |
| C8-H20 | 1.091 |

| angle | value (degrees) |
| --- | --- |
| C1-C2-C3 | 125.3 |
| C2-C3-C4 | 110.3 |
| C2-C3-O5 | 107.2 |
| C2-C3-O7 | 110.6 |
| C4-C3-O5 | 112.8 |
| C4-C3-O7 | 104.9 |
| O5-C3-O7 | 111.1 |
| C3-O5-C6 | 115.0 |
| C3-O7-C8 | 114.4 |

### C=CC(CBr)(OC)OC

| bond | length (Å) |
| --- | --- |
| C1=C2 | 1.329 |
| C2-C3 | 1.504 |
| C3-C4 | 1.529 |
| C4-Br5 | 1.931 |
| C3-O6 | 1.417 |
| O6-C7 | 1.421 |
| C3-O8 | 1.395 |
| O8-C9 | 1.419 |
| C1-H10 | 1.080 |
| C1-H11 | 1.079 |
| C2-H12 | 1.084 |
| C4-H13 | 1.084 |
| C4-H14 | 1.084 |
| C7-H15 | 1.085 |
| C7-H16 | 1.090 |
| C7-H17 | 1.090 |
| C9-H18 | 1.091 |
| C9-H19 | 1.086 |
| C9-H20 | 1.090 |

| angle | value (degrees) |
| --- | --- |
| C1-C2-C3 | 125.0 |
| C2-C3-C4 | 111.1 |
| C2-C3-O6 | 110.8 |
| C2-C3-O8 | 108.0 |
| C4-C3-O6 | 101.4 |
| C4-C3-O8 | 113.8 |
| O6-C3-O8 | 111.7 |
| C3-C4-Br5 | 112.5 |
| C3-O6-C7 | 114.3 |
| C3-O8-C9 | 115.3 |